## Enthalpies of homolysis of Sc1cccc2ccc(-c3ccccc3)cc12, calculated (isolated molecules, 298.15 K, machine-learned potential, ±0.03 eV)

bond  radicals formed                     enthalpy of homolysis (eV)
S-H   [S]c1cccc2ccc(-c3ccccc3)cc12 + [H]  3.391
C-S   [SH] + [c]1cccc2ccc(-c3ccccc3)cc12  3.813
C-H   Sc1cccc2ccc(-c3ccccc3)[c]c12 + [H]  4.829
C-H   Sc1cccc2ccc(-c3c[c]ccc3)cc12 + [H]  4.884
C-H   Sc1cccc2c[c]c(-c3ccccc3)cc12 + [H]  4.885
C-H   Sc1cccc2ccc(-c3[c]cccc3)cc12 + [H]  4.886
C-H   Sc1c[c]cc2ccc(-c3ccccc3)cc12 + [H]  4.896
C-H   Sc1cccc2ccc(-c3cc[c]cc3)cc12 + [H]  4.899
C-H   Sc1cccc2[c]cc(-c3ccccc3)cc12 + [H]  4.901
C-H   Sc1cc[c]c2ccc(-c3ccccc3)cc12 + [H]  4.914
C-H   Sc1[c]ccc2ccc(-c3ccccc3)cc12 + [H]  4.915
C-C   Sc1cccc2cc[c]cc12 + [c]1ccccc1      5.131